Computed bond lengths and angles (isolated molecules, atoms numbered as in the SMILES, hydrogens last)

O/N=C\c1ccc2c(n1)CCCC2

bond	length (Å)
O1-N2	1.366
N2=C3	1.289
C3-C4	1.463
C4:C5	1.397
C5:C6	1.381
C6:C7	1.395
C7:C8	1.397
C8:N9	1.339
C8-C10	1.505
C10-C11	1.522
C11-C12	1.523
C12-C13	1.523
N9:C4	1.341
C13-C7	1.508
O1-H14	0.985
C3-H15	1.082
C5-H16	1.080
C6-H17	1.083
C10-H18	1.090
C10-H19	1.094
C11-H20	1.090
C11-H21	1.093
C12-H22	1.093
C12-H23	1.090
C13-H24	1.091
C13-H25	1.094

angle	value (degrees)
O1-N2-C3	117.8
N2-C3-C4	129.7
C3-C4-C5	119.7
C3-C4-N9	118.7
C5-C4-N9	121.5
C4-C5-C6	118.5
C5-C6-C7	120.3
C6-C7-C8	117.6
C6-C7-C13	120.8
C8-C7-C13	121.7
C7-C8-N9	122.3
C7-C8-C10	121.8
N9-C8-C10	115.9
C8-N9-C4	119.8

O/N=C/c1ccc2ccccc2c1

bond	length (Å)
O1-N2	1.399
N2=C3	1.278
C3-C4	1.460
C4:C5	1.422
C5:C6	1.366
C6:C7	1.421
C7:C8	1.414
C8:C9	1.373
C9:C10	1.412
C10:C11	1.372
C11:C12	1.416
C12:C13	1.416
C13:C4	1.375
C12:C7	1.417
O1-H14	0.959
C3-H15	1.088
C5-H16	1.080
C6-H17	1.082
C8-H18	1.082
C9-H19	1.081
C10-H20	1.081
C11-H21	1.082
C13-H22	1.084

angle	value (degrees)
O1-N2-C3	110.3
N2-C3-C4	121.0
C3-C4-C5	121.5
C3-C4-C13	118.9
C5-C4-C13	119.6
C4-C5-C6	120.2
C5-C6-C7	121.1
C6-C7-C8	122.1
C6-C7-C12	118.8
C8-C7-C12	119.1
C7-C8-C9	120.6
C8-C9-C10	120.3
C9-C10-C11	120.2
C10-C11-C12	120.6